# Electron affinities of radicals (calculated, isolated molecules, 298.15 K, ±2 kJ/mol)

| radical | anion | electron affinity (kJ/mol) |
| --- | --- | --- |
| NC1C[C](C(=O)O)CN1 | NC1C[C-](C(=O)O)CN1 | 155 |
| NC1CC(C([O])=O)CN1 | NC1CC(C(=O)[O-])CN1 | 352 |
| NC1CC(C(=O)O)C[N]1 | NC1CC(C(=O)O)C[N-]1 | 162 |
| [NH]C1CC(C(F)F)CCC1F | [NH-]C1CC(C(F)F)CCC1F | 138 |
| [NH]C1CC(Cl)C(Cl)CN1 | [NH-]C1CC(Cl)C(Cl)CN1 | 155 |
| NC1CC(Cl)C(Cl)C[N]1 | NC1CC(Cl)C(Cl)C[N-]1 | 154 |
| [NH]C1CC(F)NCN1 | [NH-]C1CC(F)NCN1 | 123 |
| NC1CC(F)NC[N]1 | NC1CC(F)NC[N-]1 | 139 |
| NC1CC([O])OCS1 | NC1CC([O-])OCS1 | 284 |
| [NH]C1CC(OCC2CCCCN2)NN1 | [NH-]C1CC(OCC2CCCCN2)NN1 | 138 |
| NC1CC(OCC2CCCC[N]2)NN1 | NC1CC(OCC2CCCC[N-]2)NN1 | 162 |
| NC1CC(OCC2CCCCN2)N[N]1 | NC1CC(OCC2CCCCN2)N[N-]1 | 30 |
| NC1CC1CC[O] | NC1CC1CC[O-] | 209 |
| [NH]C1CC2NCOC12 | [NH-]C1CC2NCOC12 | 113 |
| NC1CC2[N]COC12 | NC1CC2[N-]COC12 | 119 |